Bond dissociation enthalpies, computed (gas phase, 298.15 K, ±0.5 kcal/mol)

**OCc1cscc1O**

bond	radicals formed	bond dissociation enthalpy (kcal/mol)
O-H	[O]c1cscc1CO + [H] (hydrogen atom)	82.9
C-O	[OH] (hydroxyl radical) + [CH2]c1cscc1O	84.2
C-H	O[CH]c1cscc1O + [H] (hydrogen atom)	86.1
C-C	[CH2]O + Oc1[c]csc1	105.7
O-H	[O]Cc1cscc1O + [H] (hydrogen atom)	106.4
C-O	OCc1[c]csc1 + [OH] (hydroxyl radical)	114.6
C-H	OCc1[c]scc1O + [H] (hydrogen atom)	117.5
C-H	OCc1cs[c]c1O + [H] (hydrogen atom)	119.6

**C[Si](C)(C)CC(=O)OP(=O)(O)O**

bond	radicals formed	bond dissociation enthalpy (kcal/mol)
C-Si	C[Si](C)C + [CH2]C(=O)OP(=O)(O)O	92.4
C-Si	[CH3] (methyl radical) + C[Si](C)CC(=O)OP(=O)(O)O	93.0
C-H	C[Si](C)(C)[CH]C(=O)OP(=O)(O)O + [H] (hydrogen atom)	98.2
C-C	[CH2][Si](C)(C)C + O=[C]OP(=O)(O)O	99.4
C-H	[CH2][Si](C)(C)CC(=O)OP(=O)(O)O + [H] (hydrogen atom)	101.4
C-O	C[Si](C)(C)C[C]=O + [O]P(=O)(O)O	103.2
O-P	C[Si](C)(C)CC([O])=O + O=[P](O)O	111.4
O-H	C[Si](C)(C)CC(=O)OP([O])(=O)O + [H] (hydrogen atom)	116.1
O-P	C[Si](C)(C)CC(=O)O[P](=O)O + [OH] (hydroxyl radical)	124.2

**Nc1cc2cccc(Br)c2[nH]1**

bond	radicals formed	bond dissociation enthalpy (kcal/mol)
N-H	[NH]c1cc2cccc(Br)c2[nH]1 + [H] (hydrogen atom)	80.7
C-Br	Nc1cc2ccc[c]c2[nH]1 + [Br] (bromine atom)	84.6
N-H	NC1=Cc2cccc(Br)c2[N]1 + [H] (hydrogen atom)	85.3
C-N	[NH2] (amino radical) + Brc1cccc2c[c][nH]c12	110.3
C-H	Nc1cc2c[c]cc(Br)c2[nH]1 + [H] (hydrogen atom)	112.9
C-H	Nc1cc2[c]ccc(Br)c2[nH]1 + [H] (hydrogen atom)	113.5
C-H	Nc1cc2cc[c]c(Br)c2[nH]1 + [H] (hydrogen atom)	114.4
C-H	Nc1[c]c2cccc(Br)c2[nH]1 + [H] (hydrogen atom)	120.4

**c1noc2c1CCNC2**

bond	radicals formed	bond dissociation enthalpy (kcal/mol)
C-H	[CH]1NCCc2cnoc21 + [H] (hydrogen atom)	80.0
C-H	[CH]1CNCc2oncc21 + [H] (hydrogen atom)	90.1
C-H	[CH]1Cc2cnoc2CN1 + [H] (hydrogen atom)	93.0
N-H	c1noc2c1CC[N]C2 + [H] (hydrogen atom)	96.2
C-H	[c]1noc2c1CCNC2 + [H] (hydrogen atom)	116.2

**CC(C)CC(N)CS**

bond	radicals formed	bond dissociation enthalpy (kcal/mol)
C-S	[CH2]C(N)CC(C)C + [SH] (sulfanyl radical)	76.1
C-C	CC(C)C[CH]N + [CH2]S	77.3
C-C	[CH2]C(C)C + N[CH]CS	81.1
C-N	CC(C)C[CH]CS + [NH2] (amino radical)	85.7
S-H	CC(C)CC(N)C[S] + [H] (hydrogen atom)	87.1
C-C	[CH3] (methyl radical) + C[CH]CC(N)CS	87.4
C-C	C[CH]C (isopropyl radical) + [CH2]C(N)CS	87.5
C-H	CC(C)C[C](N)CS + [H] (hydrogen atom)	89.8
C-H	CC(C)CC(N)[CH]S + [H] (hydrogen atom)	94.5
C-H	C[C](C)CC(N)CS + [H] (hydrogen atom)	96.1
C-H	CC(C)[CH]C(N)CS + [H] (hydrogen atom)	100.2
N-H	CC(C)CC([NH])CS + [H] (hydrogen atom)	100.7
C-H	[CH2]C(C)CC(N)CS + [H] (hydrogen atom)	101.6

**CCCC(=O)c1cccc(F)c1**

bond	radicals formed	bond dissociation enthalpy (kcal/mol)
C-C	[CH2]C (ethyl radical) + [CH2]C(=O)c1cccc(F)c1	83.7
C-C	[CH2]CC + O=[C]c1cccc(F)c1	84.8
C-C	[CH3] (methyl radical) + [CH2]CC(=O)c1cccc(F)c1	89.8
C-H	CC[CH]C(=O)c1cccc(F)c1 + [H] (hydrogen atom)	91.9
C-C	CCC[C]=O + Fc1c[c]ccc1	97.7
C-H	C[CH]CC(=O)c1cccc(F)c1 + [H] (hydrogen atom)	98.8
C-H	[CH2]CCC(=O)c1cccc(F)c1 + [H] (hydrogen atom)	101.4
C-H	CCCC(=O)c1[c]ccc(F)c1 + [H] (hydrogen atom)	112.8
C-H	CCCC(=O)c1c[c]cc(F)c1 + [H] (hydrogen atom)	113.1
C-H	CCCC(=O)c1[c]c(F)ccc1 + [H] (hydrogen atom)	114.4
C-H	CCCC(=O)c1cc[c]c(F)c1 + [H] (hydrogen atom)	115.4
C-F	CCCC(=O)c1c[c]ccc1 + [F] (fluorine atom)	126.2